## Computed effects of one substituent (gas phase, 298.15 K, machine-learned potential, ±2 kJ/mol)

### Bond dissociation enthalpy

substituent: molecule; product; bond dissociation enthalpy (kJ/mol)
tert-butyl: CC(C)(C)C(C(N)=O)c1ccccc1; CC(C)(C)C(C(N)=O)c1cc[c]cc1 + [H]; 472.0
2-furyl: NC(=O)C(c1ccccc1)c1ccco1; NC(=O)C(c1cc[c]cc1)c1ccco1 + [H]; 472.4
4-methoxyphenyl: COc1ccc(C(C(N)=O)c2ccccc2)cc1; COc1ccc(C(C(N)=O)c2cc[c]cc2)cc1 + [H]; 472.5
methylthio: CSC(C(N)=O)c1ccccc1; CSC(C(N)=O)c1cc[c]cc1 + [H]; 472.9
trifluoromethoxy: NC(=O)C(OC(F)(F)F)c1ccccc1; NC(=O)C(OC(F)(F)F)c1cc[c]cc1 + [H]; 473.0
H: NC(=O)Cc1ccccc1; NC(=O)Cc1cc[c]cc1 + [H]; 473.0
mercapto: NC(=O)C(S)c1ccccc1; NC(=O)C(S)c1cc[c]cc1 + [H]; 473.1

### Proton affinity

substituent: molecule; product; proton affinity (kJ/mol)
nitro: O=[N+]([O-])CC(=S)S; O=[N+]([O-])CC(S)=[SH+]; 794.2
chloro: S=C(S)CCl; SC(=[SH+])CCl; 817.0
difluoromethyl: FC(F)CC(=S)S; FC(F)CC(S)=[SH+]; 820.6
H: CC(=S)S; CC(S)=[SH+]; 835.1
methoxycarbonyl: COC(=O)CC(=S)S; COC(=O)CC(S)=[SH+]; 858.3
benzyl: S=C(S)CCc1ccccc1; SC(=[SH+])CCc1ccccc1; 867.5